**Proton affinities, computed (isolated molecules, 298.15 K, ±0.02 eV)**

CCC1CCC1c1ccncc1

{"ion_formed": "CCC1CCC1c1cc[nH+]cc1", "atom": "N", "proton_affinity_ev": 9.956}

NC(=O)N=CC=Cc1ccco1

{"ion_formed": "NC(=O)[NH+]=CC=Cc1ccco1", "atom": "N", "proton_affinity_ev": 9.870}
{"ion_formed": "NC(=[OH+])N=CC=Cc1ccco1", "atom": "O", "proton_affinity_ev": 9.465}

CCC1CCC(CN)CC1SC

{"ion_formed": "CCC1CCC(CN)CC1[SH+]C", "atom": "S", "proton_affinity_ev": 9.153}

CC(=O)C1CC(C#N)OC1=O

{"ion_formed": "CC(=O)C1CC(C#N)OC1=[OH+]", "atom": "O", "proton_affinity_ev": 8.404}
{"ion_formed": "CC(=[OH+])C1CC(C#N)OC1=O", "atom": "O", "proton_affinity_ev": 8.377}
{"ion_formed": "CC(=O)C1CC(C#[NH+])OC1=O", "atom": "N", "proton_affinity_ev": 7.891}

CN(CC(N)=O)N=O

{"ion_formed": "CN(CC(N)=[OH+])N=O", "atom": "O", "proton_affinity_ev": 9.006}

C#Cc1cnc(-c2ccccc2)cn1

{"ion_formed": "C#Cc1cnc(-c2ccccc2)c[nH+]1", "atom": "N", "proton_affinity_ev": 9.400}
{"ion_formed": "C#Cc1c[nH+]c(-c2ccccc2)cn1", "atom": "N", "proton_affinity_ev": 9.399}